Electron affinities of radicals, computed (gas phase, 298.15 K, machine-learned potential, ±0.5 kcal/mol)

radical,anion,electron affinity (kcal/mol)
[O]C(=O)c1ccc(-c2ccccc2)o1,O=C([O-])c1ccc(-c2ccccc2)o1,87.2
[O]C(=O)c1ccc(Cl)o1,O=C([O-])c1ccc(Cl)o1,89.6
[O]C(=O)c1ccc(Br)o1,O=C([O-])c1ccc(Br)o1,89.9